**Geometry, calculated (isolated molecules, Å, at the energy minimum)**

**CC(C)c1cncc([Si](C)(C)C)c1, C11H19NSi**

Rotational constants (GHz): 1.095, 0.413, 0.356

32
CC(C)c1cncc([Si](C)(C)C)c1
C -2.7343 -0.5993 1.3768
H -1.4820 -2.4364 3.7736
C 1.7952 -1.0726 -1.7269
H -2.8326 0.3301 0.8136
C -0.1434 1.5364 -3.2081
H -3.0574 -1.4153 0.7296
H -0.5343 1.5276 2.4786
H -0.5270 0.6510 -3.7131
H -1.0935 0.6636 3.9088
H -0.8890 1.8580 -2.4796
H 1.0365 2.8577 -1.0797
C 0.9320 -2.0319 0.1471
C 0.2358 0.1625 -0.4342
H 2.4582 -1.1666 -2.5803
H -3.4192 -0.5475 2.2246
C 0.1453 -0.9158 0.4503
H -0.0309 2.3325 -3.9440
H 0.9125 -2.9036 0.7905
C -0.4594 0.5857 3.0244
C -0.8292 -2.4538 2.8996
H 0.1902 -2.6193 3.2505
H 1.8655 3.3044 -2.5691
H -0.3488 1.0598 -0.2557
H 2.6889 2.3103 -1.3605
C 1.1909 1.2473 -2.5228
C 1.0691 0.1033 -1.5473
Si -0.9754 -0.8536 1.9519
H 0.5734 0.4762 3.3567
H 1.9069 0.9413 -3.2900
N 1.7422 -2.1264 -0.9105
H -1.1177 -3.3091 2.2874
C 1.7315 2.5034 -1.8422

**CC(C)c1cncc2ncncc12, C10H11N3**

Rotational constants (GHz): 1.362, 0.693, 0.491

24
CC(C)c1cncc2ncncc12
C -0.2186 1.2874 1.8216
C -0.0932 -0.9741 -1.2684
H -0.7508 -0.3299 -1.8583
C -0.2284 0.2831 2.8233
H 1.3798 -1.1018 -2.8541
H -0.2508 0.5858 3.8626
H 1.6939 0.2055 -1.7087
C -0.5719 -2.4081 -1.4626
H -0.1852 -2.4358 1.0726
N -0.2097 3.2088 -0.1210
C -0.1682 -0.5023 0.1660
H -1.5681 -2.5591 -1.0497
N -0.2438 2.5960 2.1918
H -0.6030 -2.6416 -2.5259
N -0.2144 -0.9951 2.5446
H 0.1063 -3.1204 -0.9922
C -0.1866 0.8877 0.4752
C 1.3331 -0.8180 -1.8029
H -0.1690 1.7367 -1.5333
H 2.0116 -1.4631 -1.2441
C -0.1865 1.9445 -0.4704
C -0.1878 -1.3675 1.2334
H -0.2531 4.5140 1.4855
C -0.2354 3.4672 1.2149

**CC(C)c1cnccc1/C=N/c1nsc(S(N)(=O)=O)n1, C11H13N5O2S2**

Rotational constants (GHz): 0.708, 0.111, 0.100

33
CC(C)c1cnccc1/C=N/c1nsc(S(N)(=O)=O)n1
H -2.9374 2.1851 1.6637
S 2.0295 -5.4342 1.5707
C 1.0599 -3.9829 1.2646
C -0.4437 2.4513 -0.7048
N 1.3330 -3.1276 0.3201
H -1.9057 4.6857 0.4042
H 1.0171 2.0424 -4.2214
S -0.3063 -3.5537 2.1899
H 2.8671 -5.5148 -0.4831
H 1.4678 -6.4613 -0.3250
C -2.4768 2.0368 0.6871
C 0.6105 2.1329 -3.2229
C 0.6334 1.0581 -2.3523
C 0.1147 0.0730 -0.1450
O 3.2817 -4.9942 2.0706
C -1.0895 2.6832 0.6464
H -3.1206 2.4908 -0.0672
H 1.0594 0.1091 -2.6423
C -1.1882 4.1561 1.0307
C -0.4042 3.4594 -1.6725
O 1.1714 -6.3057 2.2967
C 0.4190 -2.1130 0.4031
H -1.5319 4.2394 2.0608
H -0.4656 2.2008 1.4026
N 0.1008 3.3250 -2.8992
C 0.0970 1.2095 -1.0733
N 2.2963 -6.0924 0.1181
N 0.4881 -1.0877 -0.5338
N -0.5202 -2.1730 1.3322
H -0.1950 0.2374 0.8860
H -2.4344 0.9661 0.4892
H -0.2256 4.6595 0.9510
H -0.8012 4.4388 -1.4449

**CC(C)c1cnccc1S(N)(=O)=O, C8H12N2O2S**

Rotational constants (GHz): 0.919, 0.702, 0.475

25
CC(C)c1cnccc1S(N)(=O)=O
H 0.1797 3.5841 0.1411
O 0.7068 2.5386 2.3538
C -2.1682 -0.5144 2.1996
C -0.3111 0.5184 1.1168
H -1.5167 -2.1542 -0.5123
N 0.6073 2.7106 -0.1324
O 2.2079 1.1584 0.9244
C -0.3904 -0.4314 0.0948
H 0.4896 -0.6246 -3.2403
H -1.1393 1.2170 2.9690
S 0.9431 1.7712 1.1746
C -1.2056 0.4838 2.1801
C -1.4049 -1.3835 0.2394
H 1.1064 0.4195 -1.1477
H 2.1270 -1.4909 0.0219
H 2.2417 -1.6866 -1.7308
H -0.7220 -1.6317 -2.4649
H 1.0381 -2.6033 -0.8204
C 0.5453 -0.5093 -1.0909
H -0.9528 0.1166 -2.5391
C -0.2117 -0.6709 -2.4078
C 1.5511 -1.6430 -0.8888
H -2.8797 -0.5732 3.0120
H 1.4326 2.8413 -0.7002
N -2.2739 -1.4425 1.2481